## Conformers, computed (gas phase, atoms numbered as in the SMILES, hydrogens last, machine-learned potential, ±0.4 kJ/mol)

### C[S@@](=O)C[C@@H](C=O)C(C)(C)C

conformer: shape, energy above the lowest (kJ/mol)
- 1: C1-S2-C4-C5 -65°; S2-C4-C5-C6 98°; C4-C5-C6-O7 18°; C4-C5-C8-C9 -56°, 0.00
- 2: C1-S2-C4-C5 -117°; S2-C4-C5-C6 67°; C4-C5-C6-O7 38°; C4-C5-C8-C9 69°, 2.10
- 3: C1-S2-C4-C5 -159°; S2-C4-C5-C6 142°; C4-C5-C6-O7 6°; C4-C5-C8-C9 -70°, 6.86
- 4: C1-S2-C4-C5 -175°; S2-C4-C5-C6 65°; C4-C5-C6-O7 -147°; C4-C5-C8-C9 -68°, 9.84
- 5: C1-S2-C4-C5 78°; S2-C4-C5-C6 74°; C4-C5-C6-O7 28°; C4-C5-C8-C9 69°, 10.97

### C[S@@](=O)C[C@H](C=O)C(C)(C)C

- 1: C1-S2-C4-C5 -175°; S2-C4-C5-C6 -76°; C4-C5-C6-O7 -24°; C4-C5-C8-C9 -68°, 0.00
- 2: C1-S2-C4-C5 -81°; S2-C4-C5-C6 -76°; C4-C5-C6-O7 -42°; C4-C5-C8-C9 51°, 1.69
- 3: C1-S2-C4-C5 -54°; S2-C4-C5-C6 -49°; C4-C5-C6-O7 136°; C4-C5-C8-C9 -170°, 8.72
- 4: C1-S2-C4-C5 69°; S2-C4-C5-C6 -103°; C4-C5-C6-O7 120°; C4-C5-C8-C9 176°, 9.47
- 5: C1-S2-C4-C5 -179°; S2-C4-C5-C6 -76°; C4-C5-C6-O7 130°; C4-C5-C8-C9 -68°, 10.15